## Conformers (calculated, gas phase, atoms numbered as in the SMILES, hydrogens last, from a machine-learned potential, ±0.4 kJ/mol)

### COc1ccnc(-c2ccccc2)n1

conformer	shape	relative energy (kJ/mol)
1	C1-O2-C3-C4 -180°; N6-C7-C8-C9 -180°	0.00
2	C1-O2-C3-C4 1°; N6-C7-C8-C9 -179°	16.04

### COc1ccnc(CO)n1

conformer	shape	relative energy (kJ/mol)
1	C1-O2-C3-C4 -180°; N6-C7-C8-O9 1°; C7-C8-O9-H18 -1°; hydrogen bond O9-H···N6 2.01 Å	0.00
2	C1-O2-C3-C4 180°; N6-C7-C8-O9 -180°; C7-C8-O9-H18 0°; hydrogen bond O9-H···N10 2.01 Å	4.02
3	C1-O2-C3-C4 0°; N6-C7-C8-O9 -179°; C7-C8-O9-H18 -1°; hydrogen bond O9-H···N10 2.01 Å	17.16
4	C1-O2-C3-C4 1°; N6-C7-C8-O9 0°; C7-C8-O9-H18 1°; hydrogen bond O9-H···N6 2.01 Å	17.45
5	C1-O2-C3-C4 179°; N6-C7-C8-O9 -116°; C7-C8-O9-H18 -177°	23.15

### COc1ccnc(Cc2ccccc2)n1

conformer	shape	relative energy (kJ/mol)
1	C1-O2-C3-C4 -179°; N6-C7-C8-C9 98°; C7-C8-C9-C10 -81°	0.00
2	C1-O2-C3-C4 -179°; N6-C7-C8-C9 102°; C7-C8-C9-C10 92°	0.03
3	C1-O2-C3-C4 179°; N6-C7-C8-C9 -93°; C7-C8-C9-C10 -91°	0.13
4	C1-O2-C3-C4 180°; N6-C7-C8-C9 -95°; C7-C8-C9-C10 72°	0.13

### COc1ccnc(O)n1

conformer	shape	relative energy (kJ/mol)
1	C1-O2-C3-C4 -180°; N6-C7-O8-H15 0°	0.00
2	C1-O2-C3-C4 180°; N6-C7-O8-H15 -180°	4.77
3	C1-O2-C3-C4 0°; N6-C7-O8-H15 0°	17.75
4	C1-O2-C3-C4 0°; N6-C7-O8-H15 180°	17.83

### COc1nccc(C(C)=O)n1

conformer	shape	relative energy (kJ/mol)
1	C1-O2-C3-N4 0°; C6-C7-C8-C9 180°	0.00
2	C1-O2-C3-N4 179°; C6-C7-C8-C9 -180°	1.84
3	C1-O2-C3-N4 180°; C6-C7-C8-C9 1°	19.59
4	C1-O2-C3-N4 0°; C6-C7-C8-C9 -10°	24.82

### COc1nccc(C2CC2)n1

conformer	shape	relative energy (kJ/mol)
1	C1-O2-C3-N4 1°; C6-C7-C8-C9 146°	0.00
2	C1-O2-C3-N4 -1°; C6-C7-C8-C9 -35°	7.84
3	C1-O2-C3-N4 180°; C6-C7-C8-C9 -136°	19.41